**Bond lengths and angles of COC(=O)[C@H]1CCCC[C@H]1N, computed (gas phase, atoms numbered as in the SMILES, hydrogens last)**

{"bond": "C1-O2", "length_angstrom": 1.431}
{"bond": "O2-C3", "length_angstrom": 1.343}
{"bond": "C3=O4", "length_angstrom": 1.208}
{"bond": "C3-C5", "length_angstrom": 1.509}
{"bond": "C5-C6", "length_angstrom": 1.533}
{"bond": "C6-C7", "length_angstrom": 1.525}
{"bond": "C7-C8", "length_angstrom": 1.524}
{"bond": "C8-C9", "length_angstrom": 1.526}
{"bond": "C9-C10", "length_angstrom": 1.527}
{"bond": "C10-N11", "length_angstrom": 1.463}
{"bond": "C10-C5", "length_angstrom": 1.531}

{"angle": "C1-O2-C3", "value_degrees": 114.6}
{"angle": "O2-C3-O4", "value_degrees": 122.6}
{"angle": "O2-C3-C5", "value_degrees": 111.3}
{"angle": "O4-C3-C5", "value_degrees": 126.0}
{"angle": "C3-C5-C6", "value_degrees": 111.8}
{"angle": "C3-C5-C10", "value_degrees": 111.8}
{"angle": "C6-C5-C10", "value_degrees": 111.8}
{"angle": "C5-C6-C7", "value_degrees": 110.1}
{"angle": "C6-C7-C8", "value_degrees": 111.3}
{"angle": "C7-C8-C9", "value_degrees": 110.8}
{"angle": "C8-C9-C10", "value_degrees": 112.3}
{"angle": "C9-C10-N11", "value_degrees": 109.4}
{"angle": "C9-C10-C5", "value_degrees": 109.0}
{"angle": "N11-C10-C5", "value_degrees": 110.1}